Reaction enthalpies from bond strengths, computed (isolated molecules, 298.15 K, bond dissociation enthalpies in kcal/mol, ±0.5 kcal/mol):

Nc1ccncc1C=O + chloromethane (CCl) → Cc1cnccc1N + O=CCl; broken C-C in Nc1ccncc1C=O 105.0, C-Cl in chloromethane (CCl) 83.6; formed C-C in Cc1cnccc1N 105.0, C-Cl in O=CCl 82.9; ΔH 188.6 - 187.9 = 0.7 kcal/mol

Nc1ccncc1[N+](=O)[O-] + methane (C) → Cc1cc(N)c([N+](=O)[O-])cn1 + hydrogen ([H][H]); broken C-H in Nc1ccncc1[N+](=O)[O-] 108.6, C-H in methane (C) 104.7; formed C-C in Cc1cc(N)c([N+](=O)[O-])cn1 102.0, H-H in hydrogen ([H][H]) 104.1; ΔH 213.3 - 206.1 = 7.2 kcal/mol